# Calculated weakest bonds of unstable molecules (gas phase, 298.15 K, ±0.6 kcal/mol)

molecule,weakest bond,bond dissociation enthalpy (kcal/mol)
OOC=CCCc1ccccc1,O-O,20.6
COc1ccc(C=CCOO)cc1,O-O,45.0
OOCC=CC1CC1,O-O,45.1
CC(=O)OOC(=O)Cc1ccc(Cl)cc1,O-O,35.2